Computed tautomeric equilibria (gas phase, 298.15 K, ±0.3 kcal/mol):

tautomer A	tautomer B	ΔH (A to B) (kcal/mol)	ΔG (A to B) (kcal/mol)	B at equilibrium (%)
C=COCC=O	C=COC=CO	5.7	5.7	<1